# Calculated proton affinities (gas phase, 298.15 K, ±2 kJ/mol)

## O=[N+]([O-])c1ccc(CO)o1

ion formed	atom	proton affinity (kJ/mol)
O=[N+]([O-])c1ccc(C[OH2+])o1	O	746.6

## OCc1ccc(S)o1

ion formed	atom	proton affinity (kJ/mol)
OCc1ccc([SH2+])o1	S	772.6